One bond to hydrogen stretched or pressed: calculated positions (Å) and forces (kcal/mol/Å, ±0.2); atoms in the order of the SMILES, hydrogens last

molecule               bond    relaxed length (Å)  length (Å)  force on H, away from its neighbour (kcal/mol/Å)  energy above the relaxed shape (kcal/mol)
FC/C=C/C=N\Cl          C2–H8   1.092               1.419       -99.9                                             22.3
COC[C@H]1C=C(C(F)F)C1  C1–H12  1.094               1.422       -97.5                                             21.8

# FC/C=C/C=N\Cl

atom x y z Fx Fy Fz
F1 -0.847 -2.278 0.254 2.8 2.9 -11.1
C2 -0.749 -1.620 -0.953 48.9 -44.5 -40.5
C3 -0.192 -0.252 -0.779 3.3 -6.8 -4.2
C4 0.160 0.274 0.400 0.2 -0.6 1.1
C5 0.690 1.624 0.464 -0.8 0.2 -0.8
N6 1.078 2.320 1.468 0.4 -0.2 0.4
Cl7 0.957 1.518 3.001 -0.2 0.0 0.1
H8 0.081 -2.392 -1.807 -58.8 55.1 59.1
H9 -1.746 -1.573 -1.394 4.5 -5.6 -4.3
H10 -0.080 0.327 -1.689 -0.6 -0.5 -0.2
H11 0.054 -0.294 1.312 0.4 0.2 0.1
H12 0.786 2.167 -0.474 -0.1 -0.2 0.2

# COC[C@H]1C=C(C(F)F)C1

atom x y z Fx Fy Fz
C1 0.399 -0.308 3.403 -65.9 -31.1 -9.9
O2 0.918 -0.246 2.095 -9.7 -3.1 12.5
C3 0.109 0.544 1.253 -1.3 1.9 -2.0
C4 0.705 0.535 -0.130 1.1 -0.4 0.2
C5 0.617 -0.783 -0.872 0.2 0.4 0.0
C6 -0.190 -0.291 -1.821 -0.4 0.1 -0.1
C7 -0.828 -0.888 -3.014 0.1 -0.3 -0.2
F8 -2.182 -0.746 -2.946 0.3 0.0 0.1
F9 -0.430 -0.236 -4.142 0.0 0.2 0.1
C10 -0.229 1.108 -1.246 -0.1 0.3 0.1
H11 0.341 0.689 3.852 -8.0 -3.1 -1.6
H12 -0.899 -0.888 3.411 88.7 40.4 0.7
H13 1.072 -0.926 3.991 -5.7 -4.2 -0.7
H14 0.049 1.570 1.637 0.0 -0.2 0.1
H15 -0.911 0.137 1.219 1.0 -0.6 1.2
H16 1.703 0.975 -0.113 0.0 0.0 -0.3
H17 1.048 -1.754 -0.682 0.0 -0.4 0.1
H18 -0.602 -1.946 -3.136 -0.2 0.1 0.1
H19 0.218 1.884 -1.865 -0.1 -0.2 0.1
H20 -1.205 1.440 -0.893 0.0 0.0 -0.1